Calculated bond dissociation enthalpy by substituent (isolated molecules, 298.15 K, machine-learned potential, ±0.02 eV)

{"substituent": "vinyl", "molecule": "C=CC=C=CCNC(C)=O", "product": "[CH]=C=CC=C + [CH2]NC(C)=O", "bond_dissociation_enthalpy_ev": 2.873}
{"substituent": "chloromethyl", "molecule": "CC(=O)NCC=C=CCCl", "product": "[CH2]NC(C)=O + [CH]=C=CCCl", "bond_dissociation_enthalpy_ev": 3.162}
{"substituent": "H", "molecule": "C=C=CCNC(C)=O", "product": "[CH]=C=C + [CH2]NC(C)=O", "bond_dissociation_enthalpy_ev": 3.165}
{"substituent": "trifluoromethoxy", "molecule": "CC(=O)NCC=C=COC(F)(F)F", "product": "[CH2]NC(C)=O + [CH]=C=COC(F)(F)F", "bond_dissociation_enthalpy_ev": 3.165}
{"substituent": "trifluoromethyl", "molecule": "CC(=O)NCC=C=CC(F)(F)F", "product": "[CH2]NC(C)=O + [CH]=C=CC(F)(F)F", "bond_dissociation_enthalpy_ev": 3.248}
{"substituent": "dihydroxyboryl", "molecule": "CC(=O)NCC=C=CB(O)O", "product": "[CH2]NC(C)=O + [CH]=C=CB(O)O", "bond_dissociation_enthalpy_ev": 3.322}

{"substituent": "vinyl", "molecule": "C=CCC(C)(C)S(C)(=O)=O", "product": "[CH2]C=C + C[C](C)S(C)(=O)=O", "bond_dissociation_enthalpy_ev": 3.115}
{"substituent": "dimethylamino", "molecule": "CN(C)CC(C)(C)S(C)(=O)=O", "product": "[CH2]N(C)C + C[C](C)S(C)(=O)=O", "bond_dissociation_enthalpy_ev": 3.401}
{"substituent": "formyl", "molecule": "CC(C)(CC=O)S(C)(=O)=O", "product": "C[C](C)S(C)(=O)=O + [CH2]C=O", "bond_dissociation_enthalpy_ev": 3.442}
{"substituent": "acetyl", "molecule": "CC(=O)CC(C)(C)S(C)(=O)=O", "product": "[CH2]C(C)=O + C[C](C)S(C)(=O)=O", "bond_dissociation_enthalpy_ev": 3.514}
{"substituent": "acetamido", "molecule": "CC(=O)NCC(C)(C)S(C)(=O)=O", "product": "[CH2]NC(C)=O + C[C](C)S(C)(=O)=O", "bond_dissociation_enthalpy_ev": 3.614}
{"substituent": "cyclopropyl", "molecule": "CC(C)(CC1CC1)S(C)(=O)=O", "product": "C[C](C)S(C)(=O)=O + [CH2]C1CC1", "bond_dissociation_enthalpy_ev": 3.623}
{"substituent": "carbamoyl", "molecule": "CC(C)(CC(N)=O)S(C)(=O)=O", "product": "C[C](C)S(C)(=O)=O + [CH2]C(N)=O", "bond_dissociation_enthalpy_ev": 3.675}
{"substituent": "ethyl", "molecule": "CCCC(C)(C)S(C)(=O)=O", "product": "[CH2]CC + C[C](C)S(C)(=O)=O", "bond_dissociation_enthalpy_ev": 3.721}
{"substituent": "hydroxy", "molecule": "CC(C)(CO)S(C)(=O)=O", "product": "C[C](C)S(C)(=O)=O + [CH2]O", "bond_dissociation_enthalpy_ev": 3.722}
{"substituent": "bromo", "molecule": "CC(C)(CBr)S(C)(=O)=O", "product": "C[C](C)S(C)(=O)=O + [CH2]Br", "bond_dissociation_enthalpy_ev": 3.722}
{"substituent": "trifluoromethyl", "molecule": "CC(C)(CC(F)(F)F)S(C)(=O)=O", "product": "C[C](C)S(C)(=O)=O + [CH2]C(F)(F)F", "bond_dissociation_enthalpy_ev": 3.738}
{"substituent": "hydroxymethyl", "molecule": "CC(C)(CCO)S(C)(=O)=O", "product": "C[C](C)S(C)(=O)=O + [CH2]CO", "bond_dissociation_enthalpy_ev": 3.850}

{"substituent": "dihydroxyboryl", "molecule": "O=C(Cc1ccc(F)cc1)B(O)O", "product": "O=[C]B(O)O + [CH2]c1ccc(F)cc1", "bond_dissociation_enthalpy_ev": 2.937}
{"substituent": "H", "molecule": "O=CCc1ccc(F)cc1", "product": "[CH]=O + [CH2]c1ccc(F)cc1", "bond_dissociation_enthalpy_ev": 3.071}
{"substituent": "4-methylphenyl", "molecule": "Cc1ccc(C(=O)Cc2ccc(F)cc2)cc1", "product": "Cc1ccc([C]=O)cc1 + [CH2]c1ccc(F)cc1", "bond_dissociation_enthalpy_ev": 3.104}
{"substituent": "acetyl", "molecule": "CC(=O)C(=O)Cc1ccc(F)cc1", "product": "CC(=O)[C]=O + [CH2]c1ccc(F)cc1", "bond_dissociation_enthalpy_ev": 3.120}
{"substituent": "methoxycarbonyl", "molecule": "COC(=O)C(=O)Cc1ccc(F)cc1", "product": "COC(=O)[C]=O + [CH2]c1ccc(F)cc1", "bond_dissociation_enthalpy_ev": 3.171}
{"substituent": "chloro", "molecule": "O=C(Cl)Cc1ccc(F)cc1", "product": "O=[C]Cl + [CH2]c1ccc(F)cc1", "bond_dissociation_enthalpy_ev": 3.201}
{"substituent": "carboxy", "molecule": "O=C(O)C(=O)Cc1ccc(F)cc1", "product": "O=[C]C(=O)O + [CH2]c1ccc(F)cc1", "bond_dissociation_enthalpy_ev": 3.277}
{"substituent": "hydroxy", "molecule": "O=C(O)Cc1ccc(F)cc1", "product": "O=[C]O + [CH2]c1ccc(F)cc1", "bond_dissociation_enthalpy_ev": 3.450}
{"substituent": "methoxy", "molecule": "COC(=O)Cc1ccc(F)cc1", "product": "CO[C]=O + [CH2]c1ccc(F)cc1", "bond_dissociation_enthalpy_ev": 3.502}